## Enthalpies of isomers (computed, isolated molecules, 298.15 K)

### C6H11NO3 (±0.009 eV)

isomer: ΔH relative to the lowest isomer listed (eV)
C/N=C(\CO)CCC(=O)O: 0.091
C/N=C(/CO)CCC(=O)O: 0.000

### C6H8O4 (±0.009 eV)

CC(=O)/C=C(/O)CC(=O)O: 0.247
CC(=O)/C=C(\O)CC(=O)O: 0.000

### C11H17ClNP (±0.03 eV)

CP(C)C[C@H](CN)c1ccc(Cl)cc1: 0.307
CP(C)CC[C@H](Cl)c1ccc(N)cc1: 0.000

### C7H12 (±0.007 eV)

C=C[C@H]1C[C@@H]1CC: 0.007
C=C[C@H]1C[C@H]1CC: 0.000